Interaction energies (calculated, gas phase, molecules kept rigid in the shapes that they have in contact, zero with the same shapes far apart, ±0.004 eV)

CSC1=CCC1 and methylamine (CN), S···H:

distance (Å)	energy (eV)
2.29	-0.076
2.49	-0.170
2.69	-0.192
2.89	-0.180
3.09	-0.156
3.39	-0.117
3.69	-0.085
4.19	-0.050
4.69	-0.030
5.69	-0.012
6.69	-0.006
8.69	-0.002

COCCC=S and N-methylacetamide (CNC(C)=O), O···H:

distance (Å)	energy (eV)
1.56	-0.097
1.76	-0.251
1.96	-0.285
2.16	-0.267
2.36	-0.232
2.66	-0.174
2.96	-0.126
3.46	-0.072
3.96	-0.041
4.96	-0.014
5.96	-0.006
7.96	-0.002

O=C=CCBr and toluene (Cc1ccccc1), Br···C:

distance (Å)	energy (eV)
3.34	-0.161
3.54	-0.250
3.74	-0.272
3.94	-0.259
4.14	-0.231
4.44	-0.184
4.74	-0.141
5.24	-0.088
5.74	-0.055
6.74	-0.023
7.74	-0.010
9.74	-0.003